Enthalpies of isomers (computed, gas phase, 298.15 K)

C11H13ClO3 (±0.7 kcal/mol)

| isomer | enthalpy above the lowest of these (kcal/mol) |
| --- | --- |
| C[C@@H](Cc1ccc(Cl)cc1)OC(=O)CO | 0.0 |
| COC[C@@H](O)C(=O)Cc1ccc(Cl)cc1 | 22.9 |

C3H5FN2 (±0.3 kcal/mol)

| isomer | enthalpy above the lowest of these (kcal/mol) |
| --- | --- |
| N/N=C/C=C\F | 27.8 |
| FC1=NNCC1 | 15.5 |
| N#CCNCF | 0.0 |
| [N-]=[N+]=CCCF | 30.5 |

C12H17N3O4 (±0.8 kcal/mol)

| isomer | enthalpy above the lowest of these (kcal/mol) |
| --- | --- |
| C[C@@H]([C@H]1C[C@@H](C(=O)O)CC[C@@H]1[N+](=O)[O-])n1cccn1 | 53.2 |
| N#CC1(C(=O)NC(=O)O[C@@H]2CNCO2)CCCCC1 | 0.0 |
| COC(=O)N(C(=O)CO)c1cnnc(C(C)(C)C)c1 | 20.1 |
| CC(C)[C@@]1(C(=O)Cc2nocc2[N+](=O)[O-])CCNC1 | 110.4 |

C5H10N2O3 (±0.5 kcal/mol)

| isomer | enthalpy above the lowest of these (kcal/mol) |
| --- | --- |
| CN(CN)C(=O)CC(=O)O | 11.2 |
| CCOC(=O)[C@@H](N)C(N)=O | 8.4 |
| C[C@@H](CCC(N)=O)ON=O | 69.2 |
| CCOC(=O)NCC(N)=O | 0.0 |
| O=C(O)N1CNC[C@@H]1CO | 18.3 |

C7H6N2S (±0.5 kcal/mol)

| isomer | enthalpy above the lowest of these (kcal/mol) |
| --- | --- |
| Nc1cccc2sncc12 | 2.8 |
| N#Cc1ccc(S)cc1N | 6.3 |
| Cc1nc2cccnc2s1 | 0.0 |
| C#Cc1ccc(SC)nn1 | 74.5 |
| Sc1cncc2cc[nH]c12 | 7.4 |
| Cc1nc2ccncc2s1 | 1.3 |

C6H8ClF (±0.18 kcal/mol)

| isomer | enthalpy above the lowest of these (kcal/mol) |
| --- | --- |
| C=C(/C=C/CCl)CF | 0.0 |
| C=C(/C=C\CCl)CF | 3.3 |

C8H13BrO2 (±0.2 kcal/mol)

| isomer | enthalpy above the lowest of these (kcal/mol) |
| --- | --- |
| CC(=O)O[C@H]1CC[C@H](Br)CC1 | 0.0 |
| CC(=O)O[C@H]1CC[C@@H](Br)CC1 | 0.1 |

C7H6F2N2O (±0.2 kcal/mol)

| isomer | enthalpy above the lowest of these (kcal/mol) |
| --- | --- |
| O/N=C/c1ncccc1C(F)F | 0.0 |
| O/N=C\c1ncccc1C(F)F | 1.7 |